Calculated deprotonation enthalpies (gas phase, 298.15 K, machine-learned potential, ±0.5 kcal/mol):

O=C1CC(Cl)CN1:

ion formed: atom; deprotonation enthalpy (kcal/mol)
O=C1CC(Cl)C[N-]1: N; 352.8

O=C(CO)Cc1ccccc1:

O=C([CH-]c1ccccc1)CO: C; 341.5
O=C([CH-]O)Cc1ccccc1: C; 356.8
O=C(C[O-])Cc1ccccc1: O; 361.7